# Calculated enthalpies of isomers of C12H15NO2 (isolated molecules, 298.15 K, ±0.2 kcal/mol)

isomer: enthalpy above the lowest of these (kcal/mol)
CC(=O)C/C=C\OCc1ccc(N)cc1: 0.0
CC(=O)C/C=C/OCc1ccc(N)cc1: 0.1